## Conformers (calculated, gas phase, atoms numbered as in the SMILES, hydrogens last, from a machine-learned potential, ±0.1 kcal/mol)

### CO/C(CB(O)O)=N\CCC(=O)O

conformer	shape	ΔE (kcal/mol)
1	C1-O2-C3-C4 16°; O2-C3-C4-B5 176°; C3-C4-B5-O6 1°; C4-B5-O6-H19 0°; C4-B5-O7-H20 -180°; hydrogen bond O6-H···N8 1.80 Å	0.00
2	C1-O2-C3-C4 3°; O2-C3-C4-B5 178°; C3-C4-B5-O6 -179°; C4-B5-O6-H19 180°; C4-B5-O7-H20 0°; hydrogen bond O7-H···N8 1.81 Å	1.17
3	C1-O2-C3-C4 -8°; O2-C3-C4-B5 -79°; C3-C4-B5-O6 146°; C4-B5-O6-H19 177°; C4-B5-O7-H20 0°	3.37
4	C1-O2-C3-C4 -2°; O2-C3-C4-B5 85°; C3-C4-B5-O6 -143°; C4-B5-O6-H19 0°; C4-B5-O7-H20 3°; hydrogen bond O13-H···N8 1.79 Å	7.05

### O=C(O)c1cccnc1-c1ccccc1

conformer	shape	ΔE (kcal/mol)
1	O1-C2-O3-H16 3°; O1-C2-C4-C5 40°; N8-C9-C10-C11 41°	0.00
2	O1-C2-O3-H16 1°; O1-C2-C4-C5 -140°; N8-C9-C10-C11 44°	0.55
3	O1-C2-O3-H16 -175°; O1-C2-C4-C5 -29°; N8-C9-C10-C11 131°	2.09
4	O1-C2-O3-H16 176°; O1-C2-C4-C5 121°; N8-C9-C10-C11 140°	5.35

### COC/C=C/OCC(C)=O

conformer	shape	ΔE (kcal/mol)
1	C1-O2-C3-C4 176°; O2-C3-C4-C5 112°; C4-C5-O6-C7 -2°; C5-O6-C7-C8 73°; O6-C7-C8-C9 23°	0.00
2	C1-O2-C3-C4 -70°; O2-C3-C4-C5 118°; C4-C5-O6-C7 -2°; C5-O6-C7-C8 74°; O6-C7-C8-C9 27°	0.01
3	C1-O2-C3-C4 71°; O2-C3-C4-C5 -117°; C4-C5-O6-C7 -2°; C5-O6-C7-C8 74°; O6-C7-C8-C9 27°	0.07
4	C1-O2-C3-C4 -71°; O2-C3-C4-C5 117°; C4-C5-O6-C7 0°; C5-O6-C7-C8 -179°; O6-C7-C8-C9 5°	0.23
5	C1-O2-C3-C4 71°; O2-C3-C4-C5 -116°; C4-C5-O6-C7 0°; C5-O6-C7-C8 -179°; O6-C7-C8-C9 8°	0.25